Conformers (computed, gas phase, atoms numbered as in the SMILES, hydrogens last, ±0.4 kJ/mol)

**C[Si](C)(C)[C@@H](O)C[C@H]1CO1**

conformer: shape, energy above the lowest (kJ/mol)
1: C1-Si2-C5-O6 55°; Si2-C5-O6-H21 176°; Si2-C5-C7-C8 175°; C5-C7-C8-C9 -37°; hydrogen bond O6-H···O10 1.99 Å, 0.00
2: C1-Si2-C5-O6 68°; Si2-C5-O6-H21 85°; Si2-C5-C7-C8 -54°; C5-C7-C8-C9 -126°; hydrogen bond O6-H···O10 2.07 Å, 5.74
3: C1-Si2-C5-O6 -58°; Si2-C5-O6-H21 -159°; Si2-C5-C7-C8 -178°; C5-C7-C8-C9 -134°, 7.33
4: C1-Si2-C5-O6 160°; Si2-C5-O6-H21 -49°; Si2-C5-C7-C8 65°; C5-C7-C8-C9 -154°, 8.21
5: C1-Si2-C5-O6 176°; Si2-C5-O6-H21 -178°; Si2-C5-C7-C8 177°; C5-C7-C8-C9 94°, 8.26

**C[Si](C)(C)[C@@H](O)CCc1ccccc1**

1: C1-Si2-C5-O6 172°; Si2-C5-O6-H25 -176°; Si2-C5-C7-C8 160°; C5-C7-C8-C9 58°; C7-C8-C9-C10 75°, 0.00
2: C1-Si2-C5-O6 52°; Si2-C5-O6-H25 -58°; Si2-C5-C7-C8 177°; C5-C7-C8-C9 -60°; C7-C8-C9-C10 103°, 0.03
3: C1-Si2-C5-O6 178°; Si2-C5-O6-H25 -172°; Si2-C5-C7-C8 177°; C5-C7-C8-C9 -179°; C7-C8-C9-C10 92°, 2.18
4: C1-Si2-C5-O6 171°; Si2-C5-O6-H25 -59°; Si2-C5-C7-C8 177°; C5-C7-C8-C9 178°; C7-C8-C9-C10 -81°, 3.18
5: C1-Si2-C5-O6 158°; Si2-C5-O6-H25 175°; Si2-C5-C7-C8 64°; C5-C7-C8-C9 173°; C7-C8-C9-C10 89°, 6.49

**C[Si](C)(C)[C@@H](O)CS(C)(=O)=O**

1: C1-Si2-C5-O6 -62°; Si2-C5-O6-H22 176°; Si2-C5-C7-S8 173°; C5-C7-S8-C9 -73°; hydrogen bond O6-H···O10 1.99 Å, 0.00
2: C1-Si2-C5-O6 -64°; Si2-C5-O6-H22 -179°; Si2-C5-C7-S8 166°; C5-C7-S8-C9 166°; hydrogen bond O6-H···O11 2.04 Å, 0.56
3: C1-Si2-C5-O6 -176°; Si2-C5-O6-H22 76°; Si2-C5-C7-S8 -59°; C5-C7-S8-C9 -161°; hydrogen bond O6-H···O11 2.07 Å, 5.91
4: C1-Si2-C5-O6 -68°; Si2-C5-O6-H22 -62°; Si2-C5-C7-S8 166°; C5-C7-S8-C9 74°, 8.70

**C[Si](C)(C)[C@@H](O)Cc1ccc(Cl)cc1**

1: C1-Si2-C5-O6 57°; Si2-C5-O6-H25 -178°; Si2-C5-C7-C8 -180°; C5-C7-C8-C9 92°, 0.00
2: C1-Si2-C5-O6 67°; Si2-C5-O6-H25 58°; Si2-C5-C7-C8 -62°; C5-C7-C8-C9 104°, 5.56
3: C1-Si2-C5-O6 52°; Si2-C5-O6-H25 -66°; Si2-C5-C7-C8 171°; C5-C7-C8-C9 81°, 8.63
4: C1-Si2-C5-O6 165°; Si2-C5-O6-H25 64°; Si2-C5-C7-C8 61°; C5-C7-C8-C9 64°, 9.29
5: C1-Si2-C5-O6 -57°; Si2-C5-O6-H25 57°; Si2-C5-C7-C8 175°; C5-C7-C8-C9 90°, 11.87

**C[Si](C)(C)C[C@@H](O)C(F)(F)F**

1: C1-Si2-C5-C6 -82°; Si2-C5-C6-O7 57°; C5-C6-O7-H24 -179°; C5-C6-C8-F9 66°, 0.00
2: C1-Si2-C5-C6 -78°; Si2-C5-C6-O7 54°; C5-C6-O7-H24 56°; C5-C6-C8-F9 176°, 2.56
3: C1-Si2-C5-C6 -37°; Si2-C5-C6-O7 171°; C5-C6-O7-H24 -177°; C5-C6-C8-F9 -51°, 6.34
4: C1-Si2-C5-C6 -31°; Si2-C5-C6-O7 166°; C5-C6-O7-H24 49°; C5-C6-C8-F9 179°, 8.50

**C[Si](C)(C)C[C@@H](O)C1CC1**

1: C1-Si2-C5-C6 159°; Si2-C5-C6-O7 55°; C5-C6-O7-H23 170°; C5-C6-C8-C9 159°, 0.00
2: C1-Si2-C5-C6 -166°; Si2-C5-C6-O7 169°; C5-C6-O7-H23 169°; C5-C6-C8-C9 167°, 4.16
3: C1-Si2-C5-C6 41°; Si2-C5-C6-O7 54°; C5-C6-O7-H23 -171°; C5-C6-C8-C9 -151°, 6.64
4: C1-Si2-C5-C6 -79°; Si2-C5-C6-O7 -66°; C5-C6-O7-H23 174°; C5-C6-C8-C9 84°, 7.32